Geometry and vibrations of O=Cc1cscn1, C4H3NOS, computed (gas phase, Å, at the energy minimum):

Vibrational wavenumbers, cm⁻¹: 128, 197, 231, 476, 494, 631, 648, 706, 776, 841, 862, 900, 972, 1016, 1155, 1246, 1338, 1418, 1458, 1528, 1754, 2984, 3234, 3266
Zero-point energy: 169 kJ/mol
Entropy at 298.15 K (vibrations below 60 cm^-1 counted as 60): 327.4 J/(mol K)
Rotational constants (GHz): 6.299, 1.591, 1.270

10
C4H3NOS
C -0.4379 1.8038 0.3465
O 0.2253 -2.6517 -0.3316
S 1.1654 1.8266 -0.2866
H 1.9399 -0.4461 -0.8144
H -0.9336 2.7178 0.6323
H -1.5134 -1.9288 0.4062
C 1.1180 0.1334 -0.4310
N -0.9755 0.6254 0.4453
C -0.0933 -0.3311 0.0038
C -0.4949 -1.7492 0.0294